# Reaction enthalpies from bond strengths, computed (gas phase, 298.15 K, bond dissociation enthalpies in kJ/mol, ±2 kJ/mol)

CSC(=O)C[N+](=O)[O-] + N -> NC(=O)C[N+](=O)[O-] + CS: ΔH -23 kJ/mol
  broken: C-S in CSC(=O)C[N+](=O)[O-] 314, N-H in N 449
  formed: C-N in NC(=O)C[N+](=O)[O-] 426, S-H in CS 360